**Stick-man of single atoms of S and Zn, Zn10S9, calculated**

Start (Å):
Zn 2.60 -0.04 0.03
Zn 1.24 2.08 -0.06
Zn -1.15 2.10 -0.12
Zn -2.48 -0.03 -0.08
Zn -1.21 -2.13 0.03
Zn 1.19 -2.02 -0.02
S 0.01 -4.90 -0.06
S 0.05 -7.36 -0.08
S 0.10 -9.78 -0.01
Zn -5.59 -0.54 0.03
Zn -3.92 -1.86 -0.08
Zn 3.57 -3.81 0.14
Zn 5.58 -3.20 -0.07
S -4.06 -16.20 -0.03
S -2.84 -14.37 0.04
S -1.80 -12.58 -0.04
S 1.69 -12.55 0.00
S 2.87 -14.30 0.03
S 4.08 -16.28 0.03

Relaxed: Zn10S9
Energy released: 18.3 eV, ±2%

Relaxed positions (Å):
Zn (-0.46, -1.82, -2.03); Zn (1.24, -0.37, -0.48); Zn (-1.12, 0.04, -0.25); Zn (0.31, -2.96, 0.60); Zn (0.08, -7.16, -0.45); Zn (2.01, -4.81, 0.03); S (2.24, -6.97, -0.17); S (-1.90, -6.47, -1.33); S (-1.98, -6.94, 0.81); Zn (-2.07, -2.25, 0.16); Zn (-1.81, -4.69, 0.36); Zn (2.63, -2.43, -0.38); Zn (2.29, -2.42, 2.22); S (-1.73, -13.53, -0.49); S (-1.02, -12.38, 0.86); S (-1.44, -10.27, 0.59); S (-0.08, -9.77, -0.88); S (1.58, -10.29, 0.25); S (1.16, -12.26, 0.26)

Heated to 2200 K, 1.5 ps at each temperature: Zn7S9 and 3 Zn